A distorted molecule, calculated positions (Å) and forces (eV/Å, ±0.009). Atoms in the order of the SMILES, hydrogens last

# C=C[C@H](O)O/C=C\O

Energy above the relaxed shape: 4.436 eV

{"atoms": ["C", "C", "C", "O", "O", "C", "C", "O", "H", "H", "H", "H", "H", "H", "H", "H"],
 "positions": [[-0.834, 2.376, 1.126], [-1.158, 1.405, 0.582], [-0.285, 0.106, 0.193], [1.084, 0.494, 0.737], [-0.317, -0.166, -1.167], [-0.09, -1.569, -1.351], [1.004, -2.35, -0.948], [2.047, -1.886, -0.007], [0.063, 2.536, 1.548], [-1.65, 3.275, 1.235], [-2.126, 1.211, -0.096], [-0.539, -0.746, 0.83], [1.386, 1.344, 0.083], [-0.888, -2.154, -2.074], [1.145, -3.198, -1.243], [1.765, -0.894, 0.258]],
 "forces": [[-1.002, 14.509, 6.33], [-5.851, -15.867, -11.405], [0.857, 3.389, 2.72], [0.18, 2.389, -3.865], [0.338, -1.938, 1.221], [0.183, -2.831, -2.065], [-1.409, 13.234, 5.03], [-3.125, 1.161, -1.85], [2.899, 0.563, 1.572], [2.265, -2.127, -0.227], [1.56, 0.943, 2.053], [-0.049, 0.073, -0.376], [-1.175, -3.502, 2.652], [2.097, 1.995, 1.894], [1.299, -9.531, -3.114], [0.931, -2.459, -0.57]]}